Conformers, calculated (gas phase, atoms numbered as in the SMILES, hydrogens last, ±0.1 kcal/mol)

**COC(=O)[C@@H](Br)[Si@@](C)(CCl)n1nnnc1[C@@H](C)c1cccnn1**

| conformer | shape | relative energy (kcal/mol) |
| --- | --- | --- |
| 1 | C1-O2-C3-O4 1°; O2-C3-C5-Br6 47°; C3-C5-Si7-C8 -62°; C5-Si7-C9-Cl10 158°; C5-Si7-N11-N12 145° | 0.00 |
| 2 | C1-O2-C3-O4 3°; O2-C3-C5-Br6 62°; C3-C5-Si7-C8 -66°; C5-Si7-C9-Cl10 172°; C5-Si7-N11-N12 -61° | 0.56 |
| 3 | C1-O2-C3-O4 2°; O2-C3-C5-Br6 88°; C3-C5-Si7-C8 175°; C5-Si7-C9-Cl10 -170°; C5-Si7-N11-N12 86° | 1.20 |
| 4 | C1-O2-C3-O4 2°; O2-C3-C5-Br6 81°; C3-C5-Si7-C8 -73°; C5-Si7-C9-Cl10 55°; C5-Si7-N11-N12 -14° | 3.34 |
| 5 | C1-O2-C3-O4 3°; O2-C3-C5-Br6 73°; C3-C5-Si7-C8 -69°; C5-Si7-C9-Cl10 172°; C5-Si7-N11-N12 -43° | 4.14 |

**COC(=O)[C@@H](Br)[Si@@](C)(CCl)n1nnnc1[C@H](C)c1cccnn1**

| conformer | shape | relative energy (kcal/mol) |
| --- | --- | --- |
| 1 | C1-O2-C3-O4 5°; O2-C3-C5-Br6 -27°; C3-C5-Si7-C8 62°; C5-Si7-C9-Cl10 -173°; C5-Si7-N11-N12 69° | 0.00 |
| 2 | C1-O2-C3-O4 1°; O2-C3-C5-Br6 66°; C3-C5-Si7-C8 -67°; C5-Si7-C9-Cl10 40°; C5-Si7-N11-N12 138° | 0.03 |
| 3 | C1-O2-C3-O4 -3°; O2-C3-C5-Br6 145°; C3-C5-Si7-C8 -68°; C5-Si7-C9-Cl10 -79°; C5-Si7-N11-N12 -42° | 0.32 |
| 4 | C1-O2-C3-O4 2°; O2-C3-C5-Br6 78°; C3-C5-Si7-C8 -74°; C5-Si7-C9-Cl10 43°; C5-Si7-N11-N12 -22° | 0.70 |

**COC(=O)[C@@H](C#CCN)c1ccon1**

| conformer | shape | relative energy (kcal/mol) |
| --- | --- | --- |
| 1 | C1-O2-C3-O4 2°; O2-C3-C5-C6 84°; C7-C8-N9-H21 59°; C3-C5-C10-C11 -63° | 0.00 |
| 2 | C1-O2-C3-O4 2°; O2-C3-C5-C6 80°; C7-C8-N9-H21 59°; C3-C5-C10-C11 -66° | 1.31 |
| 3 | C1-O2-C3-O4 -5°; O2-C3-C5-C6 147°; C7-C8-N9-H21 -58°; C3-C5-C10-C11 -168° | 1.41 |
| 4 | C1-O2-C3-O4 1°; O2-C3-C5-C6 84°; C7-C8-N9-H21 177°; C3-C5-C10-C11 -65° | 1.59 |
| 5 | C1-O2-C3-O4 -1°; O2-C3-C5-C6 140°; C7-C8-N9-H21 176°; C3-C5-C10-C11 -67° | 1.71 |

**COC(=O)[C@@H](C(=O)O)N(C)c1nnon1**

| conformer | shape | relative energy (kcal/mol) |
| --- | --- | --- |
| 1 | C1-O2-C3-O4 -5°; O2-C3-C5-C6 -153°; C3-C5-C6-O7 152°; C5-C6-O8-H20 14°; C3-C5-N9-C10 146°; hydrogen bond O8-H···O4 1.73 Å | 0.00 |
| 2 | C1-O2-C3-O4 0°; O2-C3-C5-C6 -148°; C3-C5-C6-O7 152°; C5-C6-O8-H20 10°; C3-C5-N9-C10 -70°; hydrogen bond O8-H···O4 1.76 Å | 0.38 |
| 3 | C1-O2-C3-O4 3°; O2-C3-C5-C6 72°; C3-C5-C6-O7 10°; C5-C6-O8-H20 -180°; C3-C5-N9-C10 -74° | 0.95 |
| 4 | C1-O2-C3-O4 5°; O2-C3-C5-C6 73°; C3-C5-C6-O7 6°; C5-C6-O8-H20 -178°; C3-C5-N9-C10 -73° | 0.95 |
| 5 | C1-O2-C3-O4 -1°; O2-C3-C5-C6 161°; C3-C5-C6-O7 118°; C5-C6-O8-H20 179°; C3-C5-N9-C10 -53° | 1.18 |

**COC(=O)[C@@H](C(=O)O)c1nncc(NO)c1N**

| conformer | shape | relative energy (kcal/mol) |
| --- | --- | --- |
| 1 | C1-O2-C3-O4 -2°; O2-C3-C5-C6 -38°; C3-C5-C6-O7 -70°; C5-C6-O8-H22 3°; C3-C5-C9-N10 -106°; hydrogen bond O8-H···N10 1.69 Å; hydrogen bond N17-H···O4 2.03 Å | 0.00 |
| 2 | C1-O2-C3-O4 -8°; O2-C3-C5-C6 161°; C3-C5-C6-O7 -160°; C5-C6-O8-H22 -8°; C3-C5-C9-N10 -18°; hydrogen bond O8-H···O4 1.70 Å; hydrogen bond N17-H···O15 2.16 Å; hydrogen bond N17-H···O7 1.95 Å | 0.60 |
| 3 | C1-O2-C3-O4 0°; O2-C3-C5-C6 127°; C3-C5-C6-O7 136°; C5-C6-O8-H22 -178°; C3-C5-C9-N10 117°; hydrogen bond N17-H···O4 1.97 Å | 3.32 |
| 4 | C1-O2-C3-O4 0°; O2-C3-C5-C6 42°; C3-C5-C6-O7 56°; C5-C6-O8-H22 -178°; C3-C5-C9-N10 117°; hydrogen bond N17-H···O7 1.97 Å | 3.63 |
| 5 | C1-O2-C3-O4 7°; O2-C3-C5-C6 -41°; C3-C5-C6-O7 133°; C5-C6-O8-H22 -179°; C3-C5-C9-N10 -7°; hydrogen bond N17-H···O7 2.18 Å | 5.99 |

**COC(=O)[C@@H](C(=O)c1cccc([C@@H](Cl)CO)c1)c1nc[nH]n1**

| conformer | shape | relative energy (kcal/mol) |
| --- | --- | --- |
| 1 | C1-O2-C3-O4 4°; O2-C3-C5-C6 78°; C3-C5-C6-O7 8°; C5-C6-C8-C9 7°; C11-C12-C13-Cl14 -52° | 0.00 |
| 2 | C1-O2-C3-O4 -4°; O2-C3-C5-C6 -92°; C3-C5-C6-O7 8°; C5-C6-C8-C9 10°; C11-C12-C13-Cl14 129° | 0.97 |
| 3 | C1-O2-C3-O4 2°; O2-C3-C5-C6 -37°; C3-C5-C6-O7 116°; C5-C6-C8-C9 -6°; C11-C12-C13-Cl14 127° | 0.98 |
| 4 | C1-O2-C3-O4 -3°; O2-C3-C5-C6 146°; C3-C5-C6-O7 -95°; C5-C6-C8-C9 -25°; C11-C12-C13-Cl14 -48° | 1.75 |